Bonds broken and formed, calculated (gas phase, 298.15 K, bond dissociation enthalpies in kcal/mol, machine-learned potential, ±0.5 kcal/mol)

O=C(CCCl)OCC1CCC1 + O -> O=C(O)OCC1CCC1 + CCCl: ΔH -2.0 kcal/mol
  broken: C-C in O=C(CCCl)OCC1CCC1 92.5, O-H in O 118.6
  formed: C-O in O=C(O)OCC1CCC1 111.6, C-H in CCCl 101.5